**Computed bond lengths and angles (isolated molecules, atoms numbered as in the SMILES, hydrogens last)**

**C[C@@H]1C[C@@H]1/C=C/C1CCC1**

{"bond": "C1-C2", "length_angstrom": 1.505}
{"bond": "C2-C3", "length_angstrom": 1.497}
{"bond": "C3-C4", "length_angstrom": 1.513}
{"bond": "C4-C5", "length_angstrom": 1.472}
{"bond": "C5=C6", "length_angstrom": 1.337}
{"bond": "C6-C7", "length_angstrom": 1.485}
{"bond": "C7-C8", "length_angstrom": 1.551}
{"bond": "C8-C9", "length_angstrom": 1.543}
{"bond": "C9-C10", "length_angstrom": 1.543}
{"bond": "C4-C2", "length_angstrom": 1.515}
{"bond": "C10-C7", "length_angstrom": 1.551}

{"angle": "C1-C2-C3", "value_degrees": 120.6}
{"angle": "C1-C2-C4", "value_degrees": 121.5}
{"angle": "C3-C2-C4", "value_degrees": 60.3}
{"angle": "C2-C3-C4", "value_degrees": 60.4}
{"angle": "C3-C4-C5", "value_degrees": 119.9}
{"angle": "C3-C4-C2", "value_degrees": 59.3}
{"angle": "C5-C4-C2", "value_degrees": 121.3}
{"angle": "C4-C5-C6", "value_degrees": 124.4}
{"angle": "C5-C6-C7", "value_degrees": 124.6}
{"angle": "C6-C7-C8", "value_degrees": 119.1}
{"angle": "C6-C7-C10", "value_degrees": 119.2}
{"angle": "C8-C7-C10", "value_degrees": 87.3}
{"angle": "C7-C8-C9", "value_degrees": 88.5}
{"angle": "C8-C9-C10", "value_degrees": 87.9}

**C[C@@H]1C[C@H]1/C=C\C1CCC1**

{"bond": "C1-C2", "length_angstrom": 1.504}
{"bond": "C2-C3", "length_angstrom": 1.496}
{"bond": "C3-C4", "length_angstrom": 1.515}
{"bond": "C4-C5", "length_angstrom": 1.472}
{"bond": "C5=C6", "length_angstrom": 1.339}
{"bond": "C6-C7", "length_angstrom": 1.486}
{"bond": "C7-C8", "length_angstrom": 1.551}
{"bond": "C8-C9", "length_angstrom": 1.543}
{"bond": "C9-C10", "length_angstrom": 1.543}
{"bond": "C4-C2", "length_angstrom": 1.510}
{"bond": "C10-C7", "length_angstrom": 1.551}

{"angle": "C1-C2-C3", "value_degrees": 119.8}
{"angle": "C1-C2-C4", "value_degrees": 119.2}
{"angle": "C3-C2-C4", "value_degrees": 60.5}
{"angle": "C2-C3-C4", "value_degrees": 60.2}
{"angle": "C3-C4-C5", "value_degrees": 118.6}
{"angle": "C3-C4-C2", "value_degrees": 59.3}
{"angle": "C5-C4-C2", "value_degrees": 118.9}
{"angle": "C4-C5-C6", "value_degrees": 127.2}
{"angle": "C5-C6-C7", "value_degrees": 127.3}
{"angle": "C6-C7-C8", "value_degrees": 118.3}
{"angle": "C6-C7-C10", "value_degrees": 118.7}
{"angle": "C8-C7-C10", "value_degrees": 87.3}
{"angle": "C7-C8-C9", "value_degrees": 88.5}
{"angle": "C8-C9-C10", "value_degrees": 87.9}